Calculated positions (bohr) and forces (hartree/bohr, ±0.00018), a distorted molecule. Atoms in the order of the SMILES, hydrogens last

# CC(=O)O[C@@H](CCCO)C(=O)O

Energy above the relaxed shape: 0.0220 hartree

atom x y z Fx Fy Fz
C1 -0.219 5.904 3.607 -0.0046 -0.0402 0.0378
C2 -1.706 3.518 3.127 -0.0238 -0.0263 0.0240
O3 -3.503 2.681 4.359 0.0332 0.0239 -0.0241
O4 -0.712 2.196 1.164 -0.0032 0.0110 0.0025
C5 -1.899 -0.161 0.651 -0.0071 0.0172 0.0155
C6 -0.908 -1.093 -1.784 -0.0078 -0.0116 -0.0393
C7 1.912 -1.598 -1.913 0.0143 -0.0064 0.0410
C8 2.768 -2.690 -4.369 0.0446 0.0262 -0.0100
O9 2.267 -0.796 -6.298 -0.0018 -0.0112 0.0218
C10 -1.269 -1.949 2.718 0.0414 -0.0284 0.0892
O11 0.334 -1.637 4.458 -0.0519 -0.0077 -0.0644
O12 -2.719 -4.106 2.626 0.0104 0.0115 0.0010
H13 1.706 5.364 4.142 -0.0049 0.0011 -0.0004
H14 -0.146 6.924 1.975 0.0035 0.0305 -0.0452
H15 -1.113 6.954 5.097 -0.0019 0.0033 0.0049
H16 -3.969 0.073 0.704 0.0079 -0.0011 -0.0053
H17 -1.944 -2.844 -2.196 0.0028 0.0013 -0.0004
H18 -1.429 0.220 -3.321 0.0021 -0.0030 0.0087
H19 2.958 0.157 -1.466 -0.0045 -0.0076 -0.0067
H20 2.499 -2.953 -0.333 -0.0088 0.0144 -0.0200
H21 4.924 -3.081 -4.288 -0.0337 0.0062 -0.0005
H22 1.863 -4.430 -4.799 -0.0121 -0.0155 -0.0047
H23 2.854 -1.477 -7.840 0.0040 -0.0035 -0.0142
H24 -2.301 -5.208 4.060 0.0020 0.0158 -0.0112

Bond to hydrogen, length, relaxed length, force on H away from its neighbour:
C1–H13 2.070 2.056 -0.0049
C1–H14 1.926 2.056 0.0546
C1–H15 2.030 2.048 0.0061
C5–H16 2.084 2.058 -0.0081
C6–H17 2.076 2.063 -0.0024
C6–H18 2.088 2.057 -0.0088
C7–H19 2.091 2.060 -0.0101
C7–H20 2.163 2.065 -0.0260
C8–H21 2.193 2.065 -0.0343
C8–H22 2.008 2.070 0.0199
O9–H23 1.785 1.811 0.0149
O12–H24 1.856 1.824 -0.0176